**Computed bonds broken and formed (gas phase, 298.15 K, bond dissociation enthalpies in kJ/mol, ±2 kJ/mol)**

CSc1ccc(C)s1 + chlorine (ClCl) -> CSc1ccc(CCl)s1 + hydrogen chloride (Cl); broken C-H in CSc1ccc(C)s1 362, Cl-Cl in chlorine (ClCl) 242; formed C-Cl in CSc1ccc(CCl)s1 283, H-Cl in hydrogen chloride (Cl) 431; ΔH 604 - 714 = -110 kJ/mol

OCc1cccc(C=CCc2ccccc2)c1 + hydrogen bromide (Br) -> Brc1cccc(C=CCc2ccccc2)c1 + methanol (CO); broken C-C in OCc1cccc(C=CCc2ccccc2)c1 414, Br-H in hydrogen bromide (Br) 365; formed C-Br in Brc1cccc(C=CCc2ccccc2)c1 344, C-H in methanol (CO) 402; ΔH 779 - 746 = 33 kJ/mol

COC(=O)CCCCCC(=O)O + hydrogen ([H][H]) -> CCCCCC(=O)O + methyl formate (COC=O); broken C-C in COC(=O)CCCCCC(=O)O 393, H-H in hydrogen ([H][H]) 435; formed C-H in CCCCCC(=O)O 424, C-H in methyl formate (COC=O) 416; ΔH 828 - 840 = -12 kJ/mol

N#CC(N)C(=O)NC[N+](=O)[O-] + water (O) -> O=C(O)NC[N+](=O)[O-] + N#CCN; broken C-C in N#CC(N)C(=O)NC[N+](=O)[O-] 300, O-H in water (O) 496; formed C-O in O=C(O)NC[N+](=O)[O-] 467, C-H in N#CCN 351; ΔH 796 - 818 = -22 kJ/mol